**Conformers (computed, gas phase, atoms numbered as in the SMILES, hydrogens last, ±0.4 kJ/mol)**

**N[C@H]1CSC[C@H]2CC[C@H](Oc3cnnc4ccccc34)[C@H]21**

conformer: shape | relative energy (kJ/mol)
- 1: H22-N1-C2-C3 -43°; C8-C9-O10-C11 170°; C9-O10-C11-C12 -4°; N1 on C2 axial; C7 on C6 axial; C9 on C21 equatorial | 0.0
- 2: H22-N1-C2-C3 -171°; C8-C9-O10-C11 79°; C9-O10-C11-C12 -6°; N1 on C2 equatorial; C7 on C6 equatorial; C9 on C21 axial | 0.8
- 3: H22-N1-C2-C3 -72°; C8-C9-O10-C11 74°; C9-O10-C11-C12 -6°; N1 on C2 equatorial; C7 on C6 equatorial; C9 on C21 axial | 3.7
- 4: H22-N1-C2-C3 179°; C8-C9-O10-C11 77°; C9-O10-C11-C12 -4°; N1 on C2 equatorial; C7 on C6 equatorial; C9 on C21 axial | 5.2

**N[C@H]1CSC[C@H]2CC[C@@H](Oc3cnnc4ccccc34)[C@H]21**

- 1: H22-N1-C2-C3 -52°; C8-C9-O10-C11 -72°; C9-O10-C11-C12 -6°; N1 on C2 equatorial; C7 on C6 equatorial; C9 on C21 axial | 0.0
- 2: H22-N1-C2-C3 56°; C8-C9-O10-C11 -79°; C9-O10-C11-C12 -1°; N1 on C2 equatorial; C7 on C6 equatorial; C9 on C21 axial | 4.8
- 3: H22-N1-C2-C3 59°; C8-C9-O10-C11 -79°; C9-O10-C11-C12 -1°; N1 on C2 equatorial; C7 on C6 equatorial; C9 on C21 axial | 5.0
- 4: H22-N1-C2-C3 -56°; C8-C9-O10-C11 -75°; C9-O10-C11-C12 -13° | 14.8
- 5: H22-N1-C2-C3 174°; C8-C9-O10-C11 -75°; C9-O10-C11-C12 -11° | 17.9

**N[C@H]1CSCCCN1C(=O)Oc1nnsn1**

- 1: H17-N1-C2-C3 174°; C7-N8-C9-O10 -4°; N8-C9-O11-C12 -175°; C9-O11-C12-N13 86° | 0.0
- 2: H17-N1-C2-C3 172°; C7-N8-C9-O10 173°; N8-C9-O11-C12 177°; C9-O11-C12-N13 96° | 0.3
- 3: H17-N1-C2-C3 174°; C7-N8-C9-O10 -4°; N8-C9-O11-C12 175°; C9-O11-C12-N13 -79° | 0.4
- 4: H17-N1-C2-C3 51°; C7-N8-C9-O10 174°; N8-C9-O11-C12 173°; C9-O11-C12-N13 -79° | 0.7
- 5: H17-N1-C2-C3 -36°; C7-N8-C9-O10 -3°; N8-C9-O11-C12 177°; C9-O11-C12-N13 -88° | 13.1

**N[C@H]1CSc2c[nH]cc21**

conformer: shape; relative energy (kJ/mol)
- 1: H10-N1-C2-C3 -59°; 0.0
- 2: H10-N1-C2-C3 55°; 0.8
- 3: H10-N1-C2-C3 169°; 3.8
- 4: H10-N1-C2-C3 75°; 9.0

**N[C@H]1Cc2cccc(NO)c2S1**

conformer: shape | relative energy (kJ/mol)
- 1: H13-N1-C2-C3 -174°; C7-C8-N9-O10 -23°; C8-N9-O10-H22 122° | 0.0
- 2: H13-N1-C2-C3 -64°; C7-C8-N9-O10 24°; C8-N9-O10-H22 -123° | 5.1
- 3: H13-N1-C2-C3 -57°; C7-C8-N9-O10 114°; C8-N9-O10-H22 110° | 5.7
- 4: H13-N1-C2-C3 -57°; C7-C8-N9-O10 23°; C8-N9-O10-H22 -123° | 8.9
- 5: H13-N1-C2-C3 -56°; C7-C8-N9-O10 -26°; C8-N9-O10-H22 -53° | 9.8

**N[C@H]1Cc2cncc(S(=O)(=O)[C@]34CCNC[C@H]3NCC4)c21**

- 1: H22-N1-C2-C3 -156°; C7-C8-S9-O10 153°; C8-S9-C12-C13 66°; S9 on C12 equatorial; C20 on C12 axial; N18 on C17 equatorial; hydrogen bond N1-H···O10 2.22 Å; hydrogen bond N18-H···O10 2.27 Å | 0.0
- 2: H22-N1-C2-C3 -179°; C7-C8-S9-O10 -32°; C8-S9-C12-C13 -162°; S9 on C12 equatorial; C20 on C12 axial; N18 on C17 equatorial | 4.9
- 3: H22-N1-C2-C3 83°; C7-C8-S9-O10 155°; C8-S9-C12-C13 -58°; S9 on C12 axial; C20 on C12 equatorial; N18 on C17 axial; hydrogen bond N1-H···O10 2.23 Å | 5.5
- 4: H22-N1-C2-C3 82°; C7-C8-S9-O10 157°; C8-S9-C12-C13 -60°; S9 on C12 axial; C20 on C12 equatorial; N18 on C17 axial; hydrogen bond N1-H···O10 2.22 Å | 10.5
- 5: H22-N1-C2-C3 70°; C7-C8-S9-O10 -167°; C8-S9-C12-C13 -63° | 11.0